## Bonds broken and formed (computed, isolated molecules, 298.15 K, bond dissociation enthalpies in kcal/mol, from a machine-learned potential, ±0.5 kcal/mol)

CS(=O)(=O)C1CCN(O)CC1 + ammonia, N → CS(=O)(=O)C1CCN(N)CC1 + water, O: ΔH -12.4 kcal/mol
  broken: N-O in CS(=O)(=O)C1CCN(O)CC1 64.0, N-H in ammonia, N 107.2
  formed: N-N in CS(=O)(=O)C1CCN(N)CC1 65.0, O-H in water, O 118.6